Conformers (computed, isolated molecules, atoms numbered as in the SMILES, hydrogens last, from a machine-learned potential, ±0.4 kJ/mol)

C#C[C@H]1C[C@@H](CCO)[C@@H](O)C1:

conformer,shape,relative energy (kJ/mol)
1,C4-C5-C6-C7 -178°; C5-C6-C7-O8 -72°; C6-C7-O8-H21 179°; C5-C9-O10-H23 -74°; hydrogen bond O10-H···O8 1.97 Å,0.0
2,C4-C5-C6-C7 -179°; C5-C6-C7-O8 -63°; C6-C7-O8-H21 -20°; C5-C9-O10-H23 168°; hydrogen bond O8-H···O10 2.05 Å,6.9
3,C4-C5-C6-C7 61°; C5-C6-C7-O8 81°; C6-C7-O8-H21 178°; C5-C9-O10-H23 -63°; hydrogen bond O10-H···O8 1.82 Å,9.1
4,C4-C5-C6-C7 61°; C5-C6-C7-O8 80°; C6-C7-O8-H21 -67°; C5-C9-O10-H23 158°; hydrogen bond O8-H···O10 1.85 Å,10.5
5,C4-C5-C6-C7 175°; C5-C6-C7-O8 58°; C6-C7-O8-H21 178°; C5-C9-O10-H23 166°,10.9

C#C[C@@H]1C[C@H](O)[C@H](CCc2nn[nH]n2)[C@H](O)C1:

conformer,shape,relative energy (kJ/mol)
1,C4-C5-O6-H23 27°; C5-C7-C8-C9 -180°; C7-C8-C9-C10 -57°; C8-C9-C10-N11 -59°; C7-C15-O16-H31 -45°; C2 on C3 axial; O6 on C5 axial; C8 on C7 equatorial; O16 on C15 axial; hydrogen bond O16-H···O6 2.01 Å,0.0
2,C4-C5-O6-H23 -50°; C5-C7-C8-C9 173°; C7-C8-C9-C10 -54°; C8-C9-C10-N11 82°; C7-C15-O16-H31 46°; C2 on C3 equatorial; O6 on C5 equatorial; C8 on C7 axial; O16 on C15 equatorial; hydrogen bond O16-H···N11 2.06 Å,0.7
3,C4-C5-O6-H23 -80°; C5-C7-C8-C9 179°; C7-C8-C9-C10 -57°; C8-C9-C10-N11 -68°; C7-C15-O16-H31 -157°; C2 on C3 axial; O6 on C5 axial; C8 on C7 equatorial; O16 on C15 axial; hydrogen bond O6-H···O16 2.03 Å,1.9
4,C4-C5-O6-H23 -80°; C5-C7-C8-C9 180°; C7-C8-C9-C10 85°; C8-C9-C10-N11 -112°; C7-C15-O16-H31 -161°; C2 on C3 axial; O6 on C5 axial; C8 on C7 equatorial; O16 on C15 axial; hydrogen bond O6-H···O16 2.02 Å,6.3
5,C4-C5-O6-H23 33°; C5-C7-C8-C9 58°; C7-C8-C9-C10 171°; C8-C9-C10-N11 -81°; C7-C15-O16-H31 -46°; C2 on C3 axial; O6 on C5 axial; C8 on C7 equatorial; O16 on C15 axial; hydrogen bond O16-H···O6 2.04 Å,6.8

C#C[C@@H]1C[C@H](O)[C@H](CCc2nn[nH]n2)[C@@H](O)C1:

conformer,shape,relative energy (kJ/mol)
1,C4-C5-O6-H23 -39°; C5-C7-C8-C9 -59°; C7-C8-C9-C10 -66°; C8-C9-C10-N11 -37°; C7-C15-O16-H31 -81°; C2 on C3 axial; O6 on C5 axial; C8 on C7 equatorial; O16 on C15 equatorial; hydrogen bond O16-H···N11 2.02 Å,0.0
2,C4-C5-O6-H23 -43°; C5-C7-C8-C9 114°; C7-C8-C9-C10 71°; C8-C9-C10-N11 -76°; C7-C15-O16-H31 54°; C2 on C3 axial; O6 on C5 axial; C8 on C7 equatorial; O16 on C15 equatorial; hydrogen bond O16-H···N11 2.29 Å,6.5
3,C4-C5-O6-H23 157°; C5-C7-C8-C9 70°; C7-C8-C9-C10 -77°; C8-C9-C10-N11 -29°; C7-C15-O16-H31 -176°; C2 on C3 axial; O6 on C5 axial; C8 on C7 equatorial; O16 on C15 equatorial; hydrogen bond O6-H···N11 2.04 Å,8.4
4,C4-C5-O6-H23 -43°; C5-C7-C8-C9 59°; C7-C8-C9-C10 -83°; C8-C9-C10-N11 114°; C7-C15-O16-H31 65°; C2 on C3 axial; O6 on C5 axial; C8 on C7 equatorial; O16 on C15 equatorial,11.4
5,C4-C5-O6-H23 -39°; C5-C7-C8-C9 -79°; C7-C8-C9-C10 178°; C8-C9-C10-N11 -63°; C7-C15-O16-H31 -177°; C2 on C3 axial; O6 on C5 axial; C8 on C7 equatorial; O16 on C15 equatorial,13.2

C#C[C@H]1C[C@H](O)CC[C@@H]1C=O:

conformer,shape,relative energy (kJ/mol)
1,C4-C5-O6-H17 59°; C8-C9-C10-O11 -134°; C2 on C3 axial; O6 on C5 equatorial; C10 on C9 axial,0.0
2,C4-C5-O6-H17 63°; C8-C9-C10-O11 4°; C2 on C3 equatorial; O6 on C5 axial; C10 on C9 equatorial,1.6
3,C4-C5-O6-H17 178°; C8-C9-C10-O11 94°; C2 on C3 equatorial; O6 on C5 axial; C10 on C9 equatorial,1.7
4,C4-C5-O6-H17 -71°; C8-C9-C10-O11 8°; C2 on C3 axial; O6 on C5 equatorial; C10 on C9 axial,3.8
5,C4-C5-O6-H17 -81°; C8-C9-C10-O11 -3°; C2 on C3 equatorial; O6 on C5 axial; C10 on C9 equatorial,6.1